**Calculated electron affinities of radicals (gas phase, 298.15 K, ±2 kJ/mol)**

| radical | anion | electron affinity (kJ/mol) |
| --- | --- | --- |
| [CH2]C(=O)NC1CC(F)CCC1C(C)C | [CH2-]C(=O)NC1CC(F)CCC1C(C)C | 167 |
| COCC(O)[C](O)C=O | COCC(O)[C-](O)C=O | 175 |
| [NH]c1ccc(C2CSCS2)cc1 | [NH-]c1ccc(C2CSCS2)cc1 | 188 |
| O=C(NCCO)[C](CO)CCc1ccccc1 | O=C(NCCO)[C-](CO)CCc1ccccc1 | 212 |
| [NH]c1ccc(CC(=O)C=CCC(=O)O)cc1 | [NH-]c1ccc(CC(=O)C=CCC(=O)O)cc1 | 212 |
| O=C(O)[C](O)C(=O)OCS | O=C(O)[C-](O)C(=O)OCS | 250 |
| Nc1ccc(CC(=O)C=C[CH]C(=O)O)cc1 | Nc1ccc(CC(=O)C=C[CH-]C(=O)O)cc1 | 257 |
| Nc1ccc([CH]C(=O)C=CCC(=O)O)cc1 | Nc1ccc([CH-]C(=O)C=CCC(=O)O)cc1 | 268 |
| O=C(O)C(O)C(=O)OC[S] | O=C(O)C(O)C(=O)OC[S-] | 277 |
| COCC([O])C(O)C=O | COCC([O-])C(O)C=O | 279 |
| CC(=O)[N]C1CC(F)CCC1C(C)C | CC(=O)[N-]C1CC(F)CCC1C(C)C | 288 |
| [O]CCNC(=O)C(CO)CCc1ccccc1 | O=C(NCC[O-])C(CO)CCc1ccccc1 | 294 |
| COCC(O)C([O])C=O | COCC(O)C([O-])C=O | 295 |
| O=C([N]CCO)C(CO)CCc1ccccc1 | O=C([N-]CCO)C(CO)CCc1ccccc1 | 309 |
| [O]B(O)C=CCOO | [O-]B(O)C=CCOO | 323 |
| Nc1ccc(CC(=O)C=CCC([O])=O)cc1 | Nc1ccc(CC(=O)C=CCC(=O)[O-])cc1 | 373 |